Computed conformers (gas phase, atoms numbered as in the SMILES, hydrogens last, from a machine-learned potential, ±0.4 kJ/mol)

**NC/C=C/C=C/C=C/c1ccc(C(F)(F)F)cc1**

| conformer | shape | ΔE (kJ/mol) |
| --- | --- | --- |
| 1 | H19-N1-C2-C3 -66°; N1-C2-C3-C4 124°; C3-C4-C5-C6 180°; C5-C6-C7-C8 179°; C7-C8-C9-C10 176° | 0.00 |
| 2 | H19-N1-C2-C3 59°; N1-C2-C3-C4 0°; C3-C4-C5-C6 -179°; C5-C6-C7-C8 -179°; C7-C8-C9-C10 7° | 0.54 |
| 3 | H19-N1-C2-C3 -67°; N1-C2-C3-C4 -7°; C3-C4-C5-C6 -180°; C5-C6-C7-C8 -180°; C7-C8-C9-C10 -174° | 1.06 |
| 4 | H19-N1-C2-C3 177°; N1-C2-C3-C4 122°; C3-C4-C5-C6 -180°; C5-C6-C7-C8 -179°; C7-C8-C9-C10 -176° | 6.79 |
| 5 | H19-N1-C2-C3 -63°; N1-C2-C3-C4 -116°; C3-C4-C5-C6 25°; C5-C6-C7-C8 -179°; C7-C8-C9-C10 4° | 13.54 |

**NC/C=C/C=C/C=C\c1ccc(C(F)(F)F)cc1**

| conformer | shape | ΔE (kJ/mol) |
| --- | --- | --- |
| 1 | H19-N1-C2-C3 -67°; N1-C2-C3-C4 126°; C3-C4-C5-C6 -179°; C5-C6-C7-C8 178°; C7-C8-C9-C10 140° | 0.00 |
| 2 | H19-N1-C2-C3 -70°; N1-C2-C3-C4 -5°; C3-C4-C5-C6 179°; C5-C6-C7-C8 177°; C7-C8-C9-C10 142° | 0.65 |
| 3 | H19-N1-C2-C3 -62°; N1-C2-C3-C4 -125°; C3-C4-C5-C6 179°; C5-C6-C7-C8 -177°; C7-C8-C9-C10 -142° | 6.74 |
| 4 | H19-N1-C2-C3 -68°; N1-C2-C3-C4 -8°; C3-C4-C5-C6 17°; C5-C6-C7-C8 173°; C7-C8-C9-C10 -40° | 14.29 |
| 5 | H19-N1-C2-C3 65°; N1-C2-C3-C4 117°; C3-C4-C5-C6 179°; C5-C6-C7-C8 36°; C7-C8-C9-C10 45° | 15.99 |

**NC/C=C/C=C\C=C/c1ccncc1**

| conformer | shape | ΔE (kJ/mol) |
| --- | --- | --- |
| 1 | H15-N1-C2-C3 -67°; N1-C2-C3-C4 124°; C3-C4-C5-C6 180°; C5-C6-C7-C8 172°; C7-C8-C9-C10 144° | 0.00 |
| 2 | H15-N1-C2-C3 -68°; N1-C2-C3-C4 -8°; C3-C4-C5-C6 180°; C5-C6-C7-C8 -174°; C7-C8-C9-C10 39° | 0.13 |
| 3 | H15-N1-C2-C3 64°; N1-C2-C3-C4 115°; C3-C4-C5-C6 166°; C5-C6-C7-C8 -47°; C7-C8-C9-C10 138° | 4.61 |
| 4 | H15-N1-C2-C3 177°; N1-C2-C3-C4 122°; C3-C4-C5-C6 -179°; C5-C6-C7-C8 -173°; C7-C8-C9-C10 39° | 6.64 |